## Calculated enthalpies of isomers of C14H23F3N2O3S2 (gas phase, 298.15 K, machine-learned potential, ±0.3 kcal/mol)

isomer: relative enthalpy (kcal/mol)
CNC[C@]12CS[C@H](NOC)[C@]1(C(C)=O)CS[C@@](C)(OC(F)(F)F)C2: 5.3
CNC[C@]12CS[C@@H](NOC)[C@]1(C(C)=O)CS[C@](C)(OC(F)(F)F)C2: 1.1
CNC[C@]12CS[C@H](NOC)[C@@]1(C(C)=O)CS[C@@](C)(OC(F)(F)F)C2: 0.0
CNC[C@]12CS[C@H](NOC)[C@]1(C(C)=O)CS[C@](C)(OC(F)(F)F)C2: 0.0